Calculated conformers of C=C(/C=C\SC)C(C)C (isolated molecules, atoms numbered as in the SMILES, hydrogens last, machine-learned potential, ±0.004 eV)

conformer: shape | energy above the lowest (eV)
1: C1-C2-C3-C4 36°; C3-C4-S5-C6 160°; C1-C2-C7-C8 10° | 0.000
2: C1-C2-C3-C4 -32°; C3-C4-S5-C6 -164°; C1-C2-C7-C8 122° | 0.005
3: C1-C2-C3-C4 168°; C3-C4-S5-C6 -179°; C1-C2-C7-C8 -16° | 0.010
4: C1-C2-C3-C4 -30°; C3-C4-S5-C6 -164°; C1-C2-C7-C8 18° | 0.025